**Bond dissociation enthalpy by substituent, calculated (isolated molecules, 298.15 K, ±0.02 eV)**

| substituent | molecule | product | bond dissociation enthalpy (eV) |
| --- | --- | --- | --- |
| ethynyl | C#CCCc1ccc(C)cc1 | C#C[CH2] + [CH2]c1ccc(C)cc1 | 2.880 |
| hydroxy | Cc1ccc(CCO)cc1 | [CH2]c1ccc(C)cc1 + [CH2]O | 3.273 |
| methylsulfinyl | Cc1ccc(CCS(C)=O)cc1 | [CH2]c1ccc(C)cc1 + [CH2]S(C)=O | 3.388 |
| cyano | Cc1ccc(CCC#N)cc1 | [CH2]c1ccc(C)cc1 + [CH2]C#N | 3.082 |
| H | CCc1ccc(C)cc1 | [CH3] + [CH2]c1ccc(C)cc1 | 3.348 |
| methoxycarbonyl | COC(=O)CCc1ccc(C)cc1 | [CH2]C(=O)OC + [CH2]c1ccc(C)cc1 | 3.215 |
| formyl | Cc1ccc(CCC=O)cc1 | [CH2]c1ccc(C)cc1 + [CH2]C=O | 3.063 |
| bromo | Cc1ccc(CCBr)cc1 | [CH2]c1ccc(C)cc1 + [CH2]Br | 3.378 |
| dimethylphosphino | Cc1ccc(CCP(C)C)cc1 | [CH2]c1ccc(C)cc1 + [CH2]P(C)C | 3.137 |
| acetoxy | CC(=O)OCCc1ccc(C)cc1 | [CH2]OC(C)=O + [CH2]c1ccc(C)cc1 | 3.366 |
| fluoro | Cc1ccc(CCF)cc1 | [CH2]c1ccc(C)cc1 + [CH2]F | 3.462 |
| 4-nitrophenyl | Cc1ccc(CCc2ccc([N+](=O)[O-])cc2)cc1 | [CH2]c1ccc(C)cc1 + [CH2]c1ccc([N+](=O)[O-])cc1 | 2.863 |

| substituent | molecule | product | bond dissociation enthalpy (eV) |
| --- | --- | --- | --- |
| phenyl | COC(=O)CN(C)C(=O)Cc1ccccc1 | [CH2]C(=O)OC + C[N]C(=O)Cc1ccccc1 | 3.721 |
| isopropyl | COC(=O)CN(C)C(=O)CC(C)C | [CH2]C(=O)OC + C[N]C(=O)CC(C)C | 3.721 |
| amino | COC(=O)CN(C)C(=O)CN | [CH2]C(=O)OC + C[N]C(=O)CN | 3.712 |
| bromo | COC(=O)CN(C)C(=O)CBr | [CH2]C(=O)OC + C[N]C(=O)CBr | 3.714 |
| benzyl | COC(=O)CN(C)C(=O)CCc1ccccc1 | [CH2]C(=O)OC + C[N]C(=O)CCc1ccccc1 | 3.677 |
| acetyl | COC(=O)CN(C)C(=O)CC(C)=O | [CH2]C(=O)OC + C[N]C(=O)CC(C)=O | 3.821 |
| vinyl | C=CCC(=O)N(C)CC(=O)OC | C=CCC(=O)[N]C + [CH2]C(=O)OC | 3.760 |
| fluoro | COC(=O)CN(C)C(=O)CF | [CH2]C(=O)OC + C[N]C(=O)CF | 3.735 |
| methylthio | COC(=O)CN(C)C(=O)CSC | [CH2]C(=O)OC + C[N]C(=O)CSC | 3.729 |
| methyl | CCC(=O)N(C)CC(=O)OC | CCC(=O)[N]C + [CH2]C(=O)OC | 3.715 |
| chloromethyl | COC(=O)CN(C)C(=O)CCCl | [CH2]C(=O)OC + C[N]C(=O)CCCl | 3.751 |
| methylsulfonyl | COC(=O)CN(C)C(=O)CS(C)(=O)=O | [CH2]C(=O)OC + C[N]C(=O)CS(C)(=O)=O | 3.770 |

| substituent | molecule | product | bond dissociation enthalpy (eV) |
| --- | --- | --- | --- |
| acetoxy | CC(=O)OCNC(=O)NCC(N)=O | CC(=O)OC[NH] + NC(=O)CN[C]=O | 4.266 |
| carboxy | NC(=O)CNC(=O)NCC(=O)O | NC(=O)CN[C]=O + [NH]CC(=O)O | 4.155 |
| bromo | NC(=O)CNC(=O)NCBr | NC(=O)CN[C]=O + [NH]CBr | 4.154 |
| hydroxy | NC(=O)CNC(=O)NCO | NC(=O)CN[C]=O + [NH]CO | 4.226 |
| dimethylamino | CN(C)CNC(=O)NCC(N)=O | CN(C)C[NH] + NC(=O)CN[C]=O | 4.279 |
| hydroxymethyl | NC(=O)CNC(=O)NCCO | NC(=O)CN[C]=O + [NH]CCO | 4.122 |
| tert-butyl | CC(C)(C)CNC(=O)NCC(N)=O | CC(C)(C)C[NH] + NC(=O)CN[C]=O | 4.144 |
| ethyl | CCCNC(=O)NCC(N)=O | CCC[NH] + NC(=O)CN[C]=O | 4.137 |
| trifluoromethyl | NC(=O)CNC(=O)NCC(F)(F)F | NC(=O)CN[C]=O + [NH]CC(F)(F)F | 4.161 |
| aminomethyl | NCCNC(=O)NCC(N)=O | [NH]CCN + NC(=O)CN[C]=O | 4.213 |
| phenyl | NC(=O)CNC(=O)NCc1ccccc1 | NC(=O)CN[C]=O + [NH]Cc1ccccc1 | 4.171 |
| methoxycarbonyl | COC(=O)CNC(=O)NCC(N)=O | COC(=O)C[NH] + NC(=O)CN[C]=O | 4.161 |